## Tautomers (computed, isolated molecules, 298.15 K, from a machine-learned potential, ±0.5 kcal/mol)

tautomer A              tautomer B              ΔH (A to B) (kcal/mol)  ΔG (A to B) (kcal/mol)  B at equilibrium (%)
N=C(O)Cc1cccs1          NC(=O)Cc1cccs1          -11.3                   -11.7                   >99
NC(O)=Cc1cccs1          NC(=O)Cc1cccs1          -18.8                   -19.2                   >99
N=C(O)Cc1ccncc1         NC(=O)Cc1ccncc1         -10.3                   -10.7                   >99
N=C(O)C=C1C=CNC=C1      NC(=O)Cc1ccncc1         -25.3                   -25.8                   >99
NC(O)=Cc1ccncc1         NC(=O)Cc1ccncc1         -17.9                   -18.5                   >99
NC(=O)C=C1C=CNC=C1      NC(=O)Cc1ccncc1         -12.5                   -12.8                   >99
C#CC=C(O)N(C)C          C#CCC(=O)N(C)C          -13.6                   -14.4                   >99
C#CC=C(O)N(C)CC         C#CCC(=O)N(C)CC         -13.5                   -14.0                   >99
C#CC=C(O)N(C)CC#C       C#CCC(=O)N(C)CC#C       -13.2                   -14.0                   >99
C#CCC(=O)N(C)C=C(O)O    C#CCC(=O)N(C)CC(=O)O    -19.5                   -19.7                   >99
C#CC=C(O)N(C)C=C(O)O    C#CCC(=O)N(C)CC(=O)O    -35.9                   -35.5                   >99
C#CC=C(O)N(C)CC(=O)O    C#CCC(=O)N(C)CC(=O)O    -13.7                   -13.6                   >99
C#CC=C(O)N(C)CC(C)(C)C  C#CCC(=O)N(C)CC(C)(C)C  -13.9                   -14.0                   >99
C#CC=C(O)N(C)C=C(C)O    C#CCC(=O)N(C)CC(C)=O    -21.4                   -22.0                   >99
C#CC=C(O)N(C)CC(C)=O    C#CCC(=O)N(C)CC(C)=O    -14.7                   -15.3                   >99
C#CCC(=O)N(C)CC(=C)O    C#CCC(=O)N(C)CC(C)=O    -8.8                    -9.9                    >99
C#CCC(=O)N(C)C=C(C)O    C#CCC(=O)N(C)CC(C)=O    -6.9                    -8.0                    >99